Proton affinities (calculated, isolated molecules, 298.15 K, machine-learned potential, ±1.9 kJ/mol):

CC(=O)SCC#N

ion formed       atom  proton affinity (kJ/mol)
CC(=O)SCC#[NH+]  N     799.6
CC(=[OH+])SCC#N  O     788.4

COCC(C)COC

ion formed      atom  proton affinity (kJ/mol)
COCC(C)C[OH+]C  O     895.7

CC(=O)c1cnc[nH]1

ion formed            atom  proton affinity (kJ/mol)
CC(=O)c1c[nH+]c[nH]1  N     925.4
CC(=[OH+])c1cnc[nH]1  O     855.4